Calculated conformers of N#Cc1cc(C=O)cc([C@](N)(O)c2nc[nH]n2)c1C=O (gas phase, atoms numbered as in the SMILES, hydrogens last, from a machine-learned potential, ±0.1 kcal/mol):

conformer,shape,ΔE (kcal/mol)
1,C4-C5-C6-O7 179°; C8-C9-C10-N11 0°; C9-C10-N11-H24 166°; C9-C10-O12-H26 -60°; C9-C10-C13-N14 17°; hydrogen bond O12-H···O20 1.78 Å,0.00
2,C4-C5-C6-O7 1°; C8-C9-C10-N11 106°; C9-C10-N11-H24 167°; C9-C10-O12-H26 98°; C9-C10-C13-N14 -162°; hydrogen bond N11-H···O20 2.12 Å,0.84
3,C4-C5-C6-O7 1°; C8-C9-C10-N11 111°; C9-C10-N11-H24 68°; C9-C10-O12-H26 173°; C9-C10-C13-N14 179°; hydrogen bond N11-H···O20 2.04 Å,1.29
4,C4-C5-C6-O7 -179°; C8-C9-C10-N11 -22°; C9-C10-N11-H24 -45°; C9-C10-O12-H26 176°; C9-C10-C13-N14 -75°,2.45
5,C4-C5-C6-O7 178°; C8-C9-C10-N11 -111°; C9-C10-N11-H24 -179°; C9-C10-O12-H26 -91°; C9-C10-C13-N14 -84°; hydrogen bond O12-H···N17 2.17 Å,2.52